**Computed isomers of C12H22ClP (isolated molecules, 298.15 K, from a machine-learned potential, ±1 kJ/mol)**

isomer,relative enthalpy (kJ/mol)
C[P@](CCl)[C@@]12CCCC[C@H]1CCCC2,4.5
C[P@](CCl)[C@@]12CCCC[C@@H]1CCCC2,0.0